**Calculated effects of one substituent (gas phase, 298.15 K, from a machine-learned potential, ±3 kJ/mol)**

**Bond dissociation enthalpy**

substituent: molecule | product | bond dissociation enthalpy (kJ/mol)
hydroxy: Oc1ccccc1 | Oc1cc[c]cc1 + [H] | 476
phenoxy: c1ccc(Oc2ccccc2)cc1 | [c]1ccc(Oc2ccccc2)cc1 + [H] | 475
4-chlorophenyl: Clc1ccc(-c2ccccc2)cc1 | Clc1ccc(-c2cc[c]cc2)cc1 + [H] | 473
carboxy: O=C(O)c1ccccc1 | O=C(O)c1cc[c]cc1 + [H] | 472
cyano: N#Cc1ccccc1 | N#Cc1cc[c]cc1 + [H] | 473
isopropyl: CC(C)c1ccccc1 | CC(C)c1cc[c]cc1 + [H] | 472
acetoxy: CC(=O)Oc1ccccc1 | CC(=O)Oc1cc[c]cc1 + [H] | 474
benzyl: c1ccc(Cc2ccccc2)cc1 | [c]1ccc(Cc2ccccc2)cc1 + [H] | 472
methoxycarbonyl: COC(=O)c1ccccc1 | COC(=O)c1cc[c]cc1 + [H] | 472
dihydroxyboryl: OB(O)c1ccccc1 | OB(O)c1cc[c]cc1 + [H] | 471
chloromethyl: ClCc1ccccc1 | ClCc1cc[c]cc1 + [H] | 473
trifluoromethyl: FC(F)(F)c1ccccc1 | FC(F)(F)c1cc[c]cc1 + [H] | 473
bromo: Brc1ccccc1 | Brc1cc[c]cc1 + [H] | 474
formyl: O=Cc1ccccc1 | O=Cc1cc[c]cc1 + [H] | 472
trimethylsilyl: C[Si](C)(C)c1ccccc1 | C[Si](C)(C)c1cc[c]cc1 + [H] | 470
trifluoromethoxy: FC(F)(F)Oc1ccccc1 | FC(F)(F)Oc1cc[c]cc1 + [H] | 473
methyl: Cc1ccccc1 | Cc1cc[c]cc1 + [H] | 472
4-aminophenyl: Nc1ccc(-c2ccccc2)cc1 | Nc1ccc(-c2cc[c]cc2)cc1 + [H] | 473
2-oxopropyl: CC(=O)Cc1ccccc1 | CC(=O)Cc1cc[c]cc1 + [H] | 472
cyanomethyl: N#CCc1ccccc1 | N#CCc1cc[c]cc1 + [H] | 471

phenyl: CC(C)C1CC(=O)N(c2ccccc2)C1 | CC(C)C1[CH]C(=O)N(c2ccccc2)C1 + [H] | 397
isopropyl: CC(C)C1CC(=O)N(C(C)C)C1 | CC(C)C1[CH]C(=O)N(C(C)C)C1 + [H] | 400
amino: CC(C)C1CC(=O)N(N)C1 | CC(C)C1[CH]C(=O)N(N)C1 + [H] | 399
bromo: CC(C)C1CC(=O)N(Br)C1 | CC(C)C1[CH]C(=O)N(Br)C1 + [H] | 400
aminomethyl: CC(C)C1CC(=O)N(CN)C1 | CC(C)C1[CH]C(=O)N(CN)C1 + [H] | 399
tert-butyl: CC(C)C1CC(=O)N(C(C)(C)C)C1 | CC(C)C1[CH]C(=O)N(C(C)(C)C)C1 + [H] | 399
ethyl: CCN1CC(C(C)C)CC1=O | CCN1CC(C(C)C)[CH]C1=O + [H] | 400
methoxy: CON1CC(C(C)C)CC1=O | CON1CC(C(C)C)[CH]C1=O + [H] | 400
mercapto: CC(C)C1CC(=O)N(S)C1 | CC(C)C1[CH]C(=O)N(S)C1 + [H] | 397
methylthio: CSN1CC(C(C)C)CC1=O | CSN1CC(C(C)C)[CH]C1=O + [H] | 399
carbamoyl: CC(C)C1CC(=O)N(C(N)=O)C1 | CC(C)C1[CH]C(=O)N(C(N)=O)C1 + [H] | 397
ethynyl: C#CN1CC(C(C)C)CC1=O | C#CN1CC(C(C)C)[CH]C1=O + [H] | 398
vinyl: C=CN1CC(C(C)C)CC1=O | C=CN1CC(C(C)C)[CH]C1=O + [H] | 397
chloro: CC(C)C1CC(=O)N(Cl)C1 | CC(C)C1[CH]C(=O)N(Cl)C1 + [H] | 399
methoxycarbonyl: COC(=O)N1CC(C(C)C)CC1=O | COC(=O)N1CC(C(C)C)[CH]C1=O + [H] | 397
nitro: CC(C)C1CC(=O)N([N+](=O)[O-])C1 | CC(C)C1[CH]C(=O)N([N+](=O)[O-])C1 + [H] | 397
formyl: CC(C)C1CC(=O)N(C=O)C1 | CC(C)C1[CH]C(=O)N(C=O)C1 + [H] | 396
cyclopropyl: CC(C)C1CC(=O)N(C2CC2)C1 | CC(C)C1[CH]C(=O)N(C2CC2)C1 + [H] | 400
acetamido: CC(=O)NN1CC(C(C)C)CC1=O | CC(=O)NN1CC(C(C)C)[CH]C1=O + [H] | 400
trifluoromethyl: CC(C)C1CC(=O)N(C(F)(F)F)C1 | CC(C)C1[CH]C(=O)N(C(F)(F)F)C1 + [H] | 399

**Deprotonation enthalpy**

substituent: molecule | product | deprotonation enthalpy (kJ/mol)
phenyl: C=CC(OC(=O)CP(C)C)c1ccccc1 | C=CC(OC(=O)[CH-]P(C)C)c1ccccc1 | 1494
cyanomethyl: C=CC(CC#N)OC(=O)CP(C)C | C=CC(CC#N)OC(=O)[CH-]P(C)C | 1468
carboxy: C=CC(OC(=O)CP(C)C)C(=O)O | C=CC(OC(=O)[CH-]P(C)C)C(=O)O | 1433
tert-butyl: C=CC(OC(=O)CP(C)C)C(C)(C)C | C=CC(OC(=O)[CH-]P(C)C)C(C)(C)C | 1500
methylthio: C=CC(OC(=O)CP(C)C)SC | C=CC(OC(=O)[CH-]P(C)C)SC | 1474
mercapto: C=CC(S)OC(=O)CP(C)C | C=CC(S)OC(=O)[CH-]P(C)C | 1466
H: C=CCOC(=O)CP(C)C | C=CCOC(=O)[CH-]P(C)C | 1492